Electron affinities of radicals, calculated (isolated molecules, 298.15 K, machine-learned potential, ±2 kJ/mol):

radical: anion; electron affinity (kJ/mol)
N#C[CH]C1CCC(CF)C1: N#C[CH-]C1CCC(CF)C1; 154
[CH2]S(=O)(=O)c1ccc(O)c(CO)c1: [CH2-]S(=O)(=O)c1ccc(O)c(CO)c1; 229
[CH2]C(=O)c1nc(OC(F)(F)F)c(C)c(C(F)(F)C#N)n1: [CH2-]C(=O)c1nc(OC(F)(F)F)c(C)c(C(F)(F)C#N)n1; 248
NCC1=Nc2ccc(C3CC3)cc2[N]1: NCc1nc2ccc(C3CC3)cc2[n-]1; 293
CS(=O)(=O)c1ccc([O])c(CO)c1: CS(=O)(=O)c1ccc([O-])c(CO)c1; 336
[C]#CCC(C=C)SC#N: [C-]#CCC(C=C)SC#N; 343